# Reaction energies, computed (isolated molecules, 298.15 K, from a machine-learned potential, ±0.03 eV)

reaction	type	reaction enthalpy (eV)
CC(=O)Oc1ccc(CO)[nH]1 → CC(=O)Oc1ccc(C=O)[nH]1 + hydrogen ([H][H])	loss of hydrogen from the alcohol	0.462
CC(=O)Oc1ccc(Oc2ccccc2)[nH]1 + chlorine (ClCl) → CC(=O)Oc1cc(Cl)c(Oc2ccccc2)[nH]1 + hydrogen chloride (Cl)	chlorination of the aromatic ring	-1.147
CC(=O)Oc1ccc(S(C)(=O)=O)[nH]1 + water (O) → acetic acid (CC(=O)O) + CS(=O)(=O)c1ccc(O)[nH]1	hydrolysis of the C(=O)-O bond	-0.053
CC(=O)c1ccc(B(O)O)[nH]1 + chlorine (ClCl) → CC(=O)c1[nH]c(B(O)O)cc1Cl + hydrogen chloride (Cl)	chlorination of the aromatic ring	-1.156